## Bond dissociation enthalpy by substituent (calculated, gas phase, 298.15 K, ±0.5 kcal/mol)

substituent: molecule; product; bond dissociation enthalpy (kcal/mol)
formyl: O=Cc1ccc(C(=O)O)[nH]1; O=Cc1[c]cc(C(=O)O)[nH]1 + [H]; 120.0
acetoxy: CC(=O)Oc1ccc(C(=O)O)[nH]1; CC(=O)Oc1[c]cc(C(=O)O)[nH]1 + [H]; 121.0
methylsulfonyl: CS(=O)(=O)c1ccc(C(=O)O)[nH]1; CS(=O)(=O)c1[c]cc(C(=O)O)[nH]1 + [H]; 120.9
cyano: N#Cc1ccc(C(=O)O)[nH]1; N#Cc1[c]cc(C(=O)O)[nH]1 + [H]; 120.9
vinyl: C=Cc1ccc(C(=O)O)[nH]1; C=Cc1[c]cc(C(=O)O)[nH]1 + [H]; 119.7
hydroxymethyl: O=C(O)c1ccc(CO)[nH]1; O=C(O)c1c[c]c(CO)[nH]1 + [H]; 119.6
H: O=C(O)c1ccc[nH]1; O=C(O)c1c[c]c[nH]1 + [H]; 118.5
methoxy: COc1ccc(C(=O)O)[nH]1; COc1[c]cc(C(=O)O)[nH]1 + [H]; 120.2
methoxycarbonyl: COC(=O)c1ccc(C(=O)O)[nH]1; COC(=O)c1[c]cc(C(=O)O)[nH]1 + [H]; 120.4
hydroxy: O=C(O)c1ccc(O)[nH]1; O=C(O)c1c[c]c(O)[nH]1 + [H]; 120.4
carbamoyl: NC(=O)c1ccc(C(=O)O)[nH]1; NC(=O)c1[c]cc(C(=O)O)[nH]1 + [H]; 118.9
acetyl: CC(=O)c1ccc(C(=O)O)[nH]1; CC(=O)c1[c]cc(C(=O)O)[nH]1 + [H]; 119.5